Computed reaction energies (gas phase, 298.15 K, ±0.7 kcal/mol)

reaction: type; ΔH (kcal/mol)
- COCN(C)C(=O)CF + ClCl -> COC(Cl)N(C)C(=O)CF + Cl: chlorination of a saturated carbon; -32.2
- COCN(C)C(=O)CF + ClCl -> CN(COCCl)C(=O)CF + Cl: chlorination of a saturated carbon; -31.2
- COCN(C)C(=O)CF + C -> CCF + COCN(C)C=O: exchange of groups with methane; 0.7
- COCN(C)C(=O)CF + O -> CNCOC + O=C(O)CF: hydrolysis of the C(=O)-N bond; 5.7
- CC(=O)NN1CC(OC(C)=O)CC1=O + O -> CC(=O)O + CC(=O)OC1CC(=O)N(N)C1: hydrolysis of the C(=O)-N bond; 2.1
- CC(=O)NN1CC(OC(C)=O)CC1=O + ClCl -> CC(=O)NN1CC(OC(C)=O)C(Cl)C1=O + Cl: chlorination of a saturated carbon; -25.2
- CC(=O)NN1CC(OC(C)=O)CC1=O + ClCl -> CC(=O)NN1C(=O)CC(OC(C)=O)C1Cl + Cl: chlorination of a saturated carbon; -31.1
- CC(=O)NN1CC(OC(C)=O)CC1=O + C -> CC + CC(=O)OC1CC(=O)N(NC=O)C1: exchange of groups with methane; 10.7